**Heats of reaction, computed (gas phase, 298.15 K, ±3 kJ/mol)**

reaction	reaction enthalpy (kJ/mol)	Gibbs energy of reaction (kJ/mol)
CC(=O)Nc1cccc(NCN(C)C)c1 + chlorine, ClCl -> CC(=O)Nc1cc(Cl)cc(NCN(C)C)c1 + hydrogen chloride, Cl	-123	-121
CC(=O)Nc1cccc(NCN(C)C)c1 + nitric acid, O[N+](=O)[O-] -> CC(=O)Nc1cccc(NCN(C)C)c1[N+](=O)[O-] + water, O	-128	-119
CC1CC1OC(F)(F)F + chlorine, ClCl -> FC(F)(F)OC1CC1CCl + hydrogen chloride, Cl	-115	-113
CC1CC1OC(F)(F)F + chlorine, ClCl -> CC1CC1(Cl)OC(F)(F)F + hydrogen chloride, Cl	-110	-106
C=CC(NC=Cc1ccc(Cl)cc1)S(C)(=O)=O + chlorine, ClCl -> C=CC(Cl)(NC=Cc1ccc(Cl)cc1)S(C)(=O)=O + hydrogen chloride, Cl	-117	-114
C=CC(NC=Cc1ccc(Cl)cc1)S(C)(=O)=O + bromine, BrBr -> C=CC(NC(Br)C(Br)c1ccc(Cl)cc1)S(C)(=O)=O	-112	-61
C=CN1CCC(C#N)CC1 + water, O -> C=CN1CCC(C(N)=O)CC1	-71	-26
C=CN1CCC(C#N)CC1 + water, O -> N#CC1CCN(CCO)CC1	-24	24
COC1CC(C(F)(F)F)C(=O)O1 + chlorine, ClCl -> COC1OC(=O)C(C(F)(F)F)C1Cl + hydrogen chloride, Cl	-100	-97
COC1CC(C(F)(F)F)C(=O)O1 + methane, C -> COC1CC(C)C(=O)O1 + fluoroform, FC(F)F	18	10
CC(=O)NC(N)C(=O)NCC(F)(F)F + water, O -> CC(=O)NC(N)C(=O)O + NCC(F)(F)F	28	22
CC(=O)NC(N)C(=O)NCC(F)(F)F + methane, C -> CCNC(=O)C(N)NC(C)=O + fluoroform, FC(F)F	27	19